# Electron affinities of radicals (computed, gas phase, 298.15 K, ±0.6 kcal/mol)

| radical | anion | electron affinity (kcal/mol) |
| --- | --- | --- |
| COC(=O)[CH]C(=O)CC(=O)O | COC(=O)[CH-]C(=O)CC(=O)O | 83.0 |
| COC(=O)CC(=O)[CH]C(=O)O | COC(=O)CC(=O)[CH-]C(=O)O | 78.7 |
| COC(=O)CC(=O)CC([O])=O | COC(=O)CC(=O)CC(=O)[O-] | 91.4 |
| [CH2]S(=O)(=O)CNC(=O)OCS(C)(=O)=O | [CH2-]S(=O)(=O)CNC(=O)OCS(C)(=O)=O | 69.3 |
| CS(=O)(=O)[CH]NC(=O)OCS(C)(=O)=O | CS(=O)(=O)[CH-]NC(=O)OCS(C)(=O)=O | 57.3 |
| CS(=O)(=O)C[N]C(=O)OCS(C)(=O)=O | CS(=O)(=O)C[N-]C(=O)OCS(C)(=O)=O | 94.3 |
| CS(=O)(=O)[CH]OC(=O)NCS(C)(=O)=O | CS(=O)(=O)[CH-]OC(=O)NCS(C)(=O)=O | 59.9 |
| [CH2]S(=O)(=O)COC(=O)NCS(C)(=O)=O | [CH2-]S(=O)(=O)COC(=O)NCS(C)(=O)=O | 67.2 |
| [CH2]C(=O)NN1CCC(c2ccccc2)CC1=O | [CH2-]C(=O)NN1CCC(c2ccccc2)CC1=O | 45.3 |
| CC(=O)[N]N1CCC(c2ccccc2)CC1=O | CC(=O)[N-]N1CCC(c2ccccc2)CC1=O | 62.3 |
| CC(=O)NN1CCC(c2ccccc2)[CH]C1=O | CC(=O)NN1CCC(c2ccccc2)[CH-]C1=O | 48.6 |